Enthalpies of homolysis of COC=COO, calculated (isolated molecules, 298.15 K, some bonds left out, ±0.4 kcal/mol):

bond  radicals formed                    enthalpy of homolysis (kcal/mol)
C-H   CO[C]=COO + hydrogen atom, [H]     111.1
C-H   [CH2]OC=COO + hydrogen atom, [H]   99.6
C-O   methoxy radical, C[O] + [CH]=COO   98.9
O-H   COC=CO[O] + hydrogen atom, [H]     85.9
C-O   [CH]=COC + [O]O                    79.3
C-O   methyl radical, [CH3] + [O]C=COO   51.7
O-O   COC=C[O] + hydroxyl radical, [OH]  12.7